Bonds broken and formed, computed (isolated molecules, 298.15 K, bond dissociation enthalpies in kcal/mol, ±0.5 kcal/mol):

N#Cc1cccc(C=O)c1 + chlorine, ClCl -> N#Cc1cccc(C=O)c1Cl + hydrogen chloride, Cl; broken C-H in N#Cc1cccc(C=O)c1 115.2, Cl-Cl in chlorine, ClCl 57.8; formed C-Cl in N#Cc1cccc(C=O)c1Cl 95.4, H-Cl in hydrogen chloride, Cl 103.0; ΔH 173.0 - 198.4 = -25.4 kcal/mol

N#Cc1cccc(CCl)c1 + hydrogen fluoride, F -> FCCl + benzonitrile, N#Cc1ccccc1; broken C-C in N#Cc1cccc(CCl)c1 100.7, F-H in hydrogen fluoride, F 136.3; formed C-F in FCCl 109.7, C-H in benzonitrile, N#Cc1ccccc1 113.4; ΔH 237.0 - 223.1 = 13.9 kcal/mol

NC(=O)c1cccc(Br)c1 + chlorine, ClCl -> NC(=O)c1cccc(Br)c1Cl + hydrogen chloride, Cl; broken C-H in NC(=O)c1cccc(Br)c1 112.1, Cl-Cl in chlorine, ClCl 57.8; formed C-Cl in NC(=O)c1cccc(Br)c1Cl 91.2, H-Cl in hydrogen chloride, Cl 103.0; ΔH 169.9 - 194.2 = -24.3 kcal/mol